One bond to hydrogen stretched or pressed, calculated positions (Å) and forces (kcal/mol/Å, ±0.2). Atoms in the order of the SMILES, hydrogens last

molecule	bond	relaxed length (Å)	length (Å)	force on H, away from its neighbour (kcal/mol/Å)	energy above the relaxed shape (kcal/mol)
COc1ccc([C@](N)(O)C[S@@](C)=O)cc1	N8–H21	1.012	1.215	-109.4	13.7

## COc1ccc([C@](N)(O)C[S@@](C)=O)cc1

{"atoms": ["C", "O", "C", "C", "C", "C", "C", "N", "O", "C", "S", "C", "O", "C", "C", "H", "H", "H", "H", "H", "H", "H", "H", "H", "H", "H", "H", "H", "H", "H"],
 "positions": [[-4.532, -1.216, -2.06], [-4.2, -0.738, -0.771], [-2.877, -0.683, -0.457], [-1.85, -1.082, -1.306], [-0.528, -0.982, -0.877], [-0.215, -0.491, 0.385], [1.231, -0.352, 0.818], [1.984, -1.501, 0.349], [1.243, -0.194, 2.223], [1.805, 0.923, 0.165], [3.592, 1.039, 0.423], [3.71, 2.818, 0.251], [3.824, 0.732, 1.871], [-1.256, -0.093, 1.226], [-2.574, -0.189, 0.812], [-5.615, -1.177, -2.122], [-4.099, -0.583, -2.838], [-4.196, -2.244, -2.2], [-2.057, -1.472, -2.291], [0.269, -1.301, -1.534], [1.419, -2.509, 0.726], [2.9, -1.505, 0.784], [2.144, 0.077, 2.459], [1.645, 0.907, -0.912], [1.321, 1.791, 0.611], [4.755, 3.086, 0.387], [3.377, 3.1, -0.746], [3.095, 3.282, 1.019], [-1.023, 0.281, 2.211], [-3.386, 0.11, 1.458]],
 "forces": [[0.5, 0.7, -0.1], [0.1, 0.0, -0.3], [-0.7, -0.2, -0.1], [0.4, -0.3, -0.5], [-0.2, 0.3, -0.3], [0.1, 0.5, 0.2], [-3.1, -4.7, 4.5], [-48.8, -83.6, 21.9], [-0.2, 1.1, -0.3], [1.1, -1.2, -0.6], [0.3, -0.1, 1.0], [0.3, -0.1, 0.2], [0.0, 0.3, -0.9], [-0.8, 0.3, -0.1], [0.9, 0.1, 0.4], [0.0, 0.0, -0.1], [-0.4, -0.6, 0.5], [0.0, 0.0, 0.0], [0.0, 0.1, 0.3], [0.1, -0.2, 0.1], [51.8, 92.0, -29.2], [-0.7, -4.1, 3.7], [-0.2, -0.3, 0.1], [0.0, 0.1, -0.4], [-0.2, -0.2, 0.3], [-0.1, 0.0, -0.1], [-0.1, 0.1, -0.3], [-0.1, 0.0, 0.2], [0.0, -0.1, -0.1], [-0.2, 0.0, 0.2]]}